# Reaction enthalpies from bond strengths, computed (isolated molecules, 298.15 K, bond dissociation enthalpies in kcal/mol, from a machine-learned potential, ±0.5 kcal/mol)

CCCC#CC(C)=O + C -> CC#CC(C)=O + CCC; broken C-C in CCCC#CC(C)=O 125.2, C-H in C 104.7; formed C-C in CC#CC(C)=O 125.9, C-H in CCC 101.4; ΔH 229.9 - 227.3 = 2.6 kcal/mol